Bonds broken and formed (calculated, gas phase, 298.15 K, bond dissociation enthalpies in kJ/mol, machine-learned potential, ±2 kJ/mol)

FC(F)(F)c1ccc(C2=CCCC2)cc1 + N (ammonia) -> NC1=CCCC1 + FC(F)(F)c1ccccc1 (trifluoromethylbenzene)
Broken: C-C in FC(F)(F)c1ccc(C2=CCCC2)cc1 508.3, N-H in N (ammonia) 448.6
Formed: C-N in NC1=CCCC1 443.6, C-H in FC(F)(F)c1ccccc1 (trifluoromethylbenzene) 473.1
ΔH = 956.9 - 916.7 = 40.2 kJ/mol

FCC1=CCCC1OC(F)(F)F + O (water) -> OC1CCC=C1CF + OC(F)(F)F
Broken: C-O in FCC1=CCCC1OC(F)(F)F 362.9, O-H in O (water) 496.4
Formed: C-O in OC1CCC=C1CF 345.0, O-H in OC(F)(F)F 500.1
ΔH = 859.3 - 845.1 = 14.2 kJ/mol